# Vibrations of C=C/C=C\C1CCC1, C8H12 (computed, isolated molecules, harmonic)

Frequencies (harmonic, cm-1): 37, 112, 124, 196, 211, 344, 373, 444, 594, 666, 668, 786, 789, 816, 911, 922, 930, 938, 948, 987, 988, 1026, 1039, 1101, 1107, 1204, 1205, 1244, 1255, 1257, 1270, 1283, 1289, 1317, 1357, 1408, 1482, 1482, 1492, 1517, 1641, 1699, 3055, 3058, 3068, 3082, 3116, 3120, 3128, 3134, 3146, 3154, 3176, 3242
Zero-point energy: 111.4 kcal/mol
Entropy at 298.15 K (vibrations below 60 cm^-1 counted as 60): 376.2 J/(mol K)
Rotational constants (GHz): 5.940, 0.884, 0.873